# Reaction energies (computed, isolated molecules, 298.15 K, from a machine-learned potential, ±0.02 eV)

reaction: type; heat of reaction (eV); ΔG (eV); log10 K
C#CC1NC1CN + C (methane) = C#CC1NC1C + CN (methylamine): exchange of groups with methane; 0.228; 0.131; -2.2
C#CC1NC1CN + ClCl (chlorine) = C#CC1NC1C(N)Cl + Cl (hydrogen chloride): chlorination of a saturated carbon; -1.443; -1.420; 24.0
C#CC1NC1CN + C (methane) = C#C (acetylene) + CC1NC1CN: exchange of groups with methane; 0.265; 0.255; -4.3
C#CC1NC1CN + ClCl (chlorine) = C#CC1(Cl)NC1CN + Cl (hydrogen chloride): chlorination of a saturated carbon; -1.153; -1.138; 19.2
C#CC1NC1CN + [H][H] (hydrogen) = C=CC1NC1CN: hydrogenation of the C#C bond to C=C; -1.731; -1.364; 23.0
C#CC1NC1N(C)C + ClCl (chlorine) = C#CC1NC1(Cl)N(C)C + Cl (hydrogen chloride): chlorination of a saturated carbon; -1.404; -1.373; 23.2
C#CC1NC1N(C)C + C (methane) = C#C (acetylene) + CC1NC1N(C)C: exchange of groups with methane; 0.227; 0.228; -3.9
C#CC1NC1N(C)C + ClCl (chlorine) = C#CC1NC1N(C)CCl + Cl (hydrogen chloride): chlorination of a saturated carbon; -1.492; -1.477; 25.0
C#CC1NC1N(C)C + [H][H] (hydrogen) = C=CC1NC1N(C)C: hydrogenation of the C#C bond to C=C; -1.827; -1.444; 24.4
C#CCC1NC1C(=C)C + [H][H] (hydrogen) = C=CCC1NC1C(=C)C: hydrogenation of the C#C bond to C=C; -1.726; -1.353; 22.9
C#CCC1NC1C(=C)C + Br (hydrogen bromide) = C#CCC1NC1C(C)(C)Br: addition of hydrogen bromide to the C=C bond; -0.834; -0.349; 5.9
C#CCC1NC1C(=C)C + [H][H] (hydrogen) = C#CCC1NC1C(C)C: hydrogenation of the C=C bond; -1.237; -0.864; 14.6
C#CCC1NC1C(=C)C + Cl (hydrogen chloride) = C#CCC1NC1C(C)(C)Cl: addition of hydrogen chloride to the C=C bond; -0.695; -0.220; 3.7
C#CCC1NC1C(=C)C + O (water) = C#CCC1NC1C(C)CO: addition of water to the C=C bond; -0.312; 0.177; -3.0
C#CCC1NC1C(=C)C + ClCl (chlorine) = C#CCC1NC1C(=C)CCl + Cl (hydrogen chloride): chlorination of a saturated carbon; -1.220; -1.196; 20.2
C#CCC1NC1C(=C)C + C (methane) = C#CCC1NC1C + C=CC (propene): exchange of groups with methane; 0.271; 0.179; -3.0
C#CCC1NC1C(=C)C + C=CC=C (1,3-butadiene) = C#CCC1NC1C1(C)CC=CCC1: Diels-Alder reaction with 1,3-butadiene; -1.664; -0.996; 16.8